Reaction enthalpies from bond strengths (computed, isolated molecules, 298.15 K, bond dissociation enthalpies in kcal/mol, machine-learned potential, ±0.4 kcal/mol)

C#CCSSC + hydrogen, [H][H] -> dimethyl disulfide, CSSC + acetylene, C#C; broken C-C in C#CCSSC 117.8, H-H in hydrogen, [H][H] 104.1; formed C-H in dimethyl disulfide, CSSC 95.2, C-H in acetylene, C#C 133.2; ΔH 221.9 - 228.4 = -6.5 kcal/mol